Calculated geometry and vibrations (isolated molecules, Å, at the energy minimum):

CP(C)c1n[nH]c(O[C@H]2CSCSC[C@H]2C=O)n1, C10H16N3O2PS2:

34
CP(C)c1n[nH]c(O[C@H]2CSCSC[C@H]2C=O)n1
C -1.86 -1.99 3.46
P -0.25 -2.80 3.10
C -0.78 -4.55 2.98
C -0.17 -2.42 1.32
N -0.09 -3.33 0.37
N 0.03 -2.57 -0.76
C 0.01 -1.27 -0.42
O 0.10 -0.34 -1.36
C 0.17 1.03 -0.88
C 1.58 1.29 -0.37
S 1.83 2.94 0.31
C 2.08 3.85 -1.22
S 0.59 4.55 -2.00
C -0.68 3.32 -1.63
C -0.37 1.87 -2.03
C 0.44 1.85 -3.31
O 1.53 1.35 -3.43
N -0.11 -1.11 0.87
H -2.13 -2.18 4.50
H -2.66 -2.36 2.81
H -1.76 -0.92 3.32
H -1.01 -4.91 3.98
H -1.65 -4.67 2.34
H 0.04 -5.15 2.57
H 0.12 -2.98 -1.66
H -0.52 1.12 -0.04
H 2.31 1.10 -1.15
H 1.76 0.61 0.46
H 2.71 4.70 -0.99
H 2.60 3.20 -1.92
H -1.54 3.69 -2.18
H -0.92 3.37 -0.57
H -1.33 1.41 -2.29
H -0.05 2.34 -4.16

Vibrational wavenumbers, cm⁻¹: 22, 29, 44, 54, 88, 100, 117, 127, 156, 172, 183, 185, 194, 216, 230, 246, 265, 283, 293, 315, 348, 363, 384, 422, 452, 489, 511, 592, 651, 682, 689, 716, 736, 740, 753, 754, 785, 792, 811, 830, 839, 871, 891, 928, 962, 970, 972, 988, 1019, 1045, 1067, 1098, 1116, 1152, 1177, 1201, 1238, 1250, 1259, 1279, 1290, 1315, 1316, 1330, 1341, 1375, 1380, 1416, 1432, 1446, 1448, 1463, 1465, 1466, 1470, 1474, 1479, 1523, 1610, 1780, 2939, 3015, 3033, 3040, 3062, 3064, 3068, 3078, 3114, 3123, 3129, 3131, 3137, 3141, 3147, 3682
Zero-point energy: 165.6 kcal/mol
Entropy at 298.15 K (vibrations below 60 cm^-1 counted as 60): 601.9 J/(mol K)
Rotational constants (GHz): 0.715, 0.144, 0.133

CP(C)c1n[nH]cc1OC1CCCCCC1, C12H21N2OP:

37
CP(C)c1n[nH]cc1OC1CCCCCC1
C 3.26 -1.21 -0.52
P 2.12 -1.40 0.91
C 3.32 -1.92 2.20
C 1.95 0.35 1.35
N 2.43 0.88 2.48
N 2.08 2.17 2.43
C 1.39 2.51 1.31
C 1.28 1.35 0.59
O 0.72 1.20 -0.64
C -0.52 0.46 -0.64
C -0.66 -0.09 -2.04
C -2.06 -0.54 -2.45
C -2.87 -1.26 -1.37
C -3.65 -0.30 -0.47
C -2.80 0.54 0.48
C -1.67 1.34 -0.16
H 2.73 -0.68 -1.32
H 3.54 -2.19 -0.89
H 4.15 -0.65 -0.25
H 4.16 -1.24 2.27
H 2.82 -1.95 3.17
H 3.67 -2.92 1.96
H 2.35 2.77 3.19
H 1.06 3.51 1.11
H -0.41 -0.37 0.08
H -0.31 0.68 -2.73
H 0.04 -0.93 -2.13
H -2.63 0.33 -2.79
H -1.96 -1.19 -3.33
H -2.22 -1.90 -0.78
H -3.59 -1.92 -1.86
H -4.23 0.37 -1.11
H -4.37 -0.87 0.12
H -3.46 1.22 1.02
H -2.36 -0.12 1.24
H -1.27 2.02 0.59
H -2.04 1.96 -0.99

Vibrational wavenumbers, cm⁻¹: 20, 34, 37, 59, 104, 126, 159, 162, 185, 206, 229, 232, 265, 267, 282, 312, 350, 366, 389, 443, 460, 484, 502, 520, 552, 663, 689, 710, 735, 744, 750, 804, 813, 831, 842, 856, 890, 901, 909, 927, 942, 972, 974, 1018, 1025, 1041, 1060, 1062, 1088, 1123, 1136, 1182, 1198, 1212, 1217, 1239, 1274, 1305, 1312, 1314, 1327, 1330, 1354, 1360, 1365, 1379, 1393, 1395, 1402, 1416, 1418, 1425, 1461, 1466, 1473, 1481, 1487, 1488, 1492, 1496, 1502, 1503, 1513, 1598, 3014, 3017, 3018, 3023, 3028, 3029, 3031, 3035, 3039, 3063, 3067, 3071, 3075, 3078, 3087, 3120, 3128, 3129, 3140, 3273, 3687
Zero-point energy: 201.8 kcal/mol
Entropy at 298.15 K (vibrations below 60 cm^-1 counted as 60): 548.3 J/(mol K)
Rotational constants (GHz): 0.728, 0.301, 0.258

CP(C)c1nc(C(=O)N[C@H]2CC[C@H](C(F)F)[C@@H]3CCO[C@@H]3N2)co1, C15H22F2N3O3P:

46
CP(C)c1nc(C(=O)N[C@H]2CC[C@H](C(F)F)[C@@H]3CCO[C@@H]3N2)co1
C -0.63 -4.60 -3.46
P -1.21 -3.67 -4.92
C -2.97 -4.20 -4.98
C -1.46 -2.07 -4.09
N -1.04 -1.66 -2.94
C -1.46 -0.34 -2.85
C -1.21 0.52 -1.68
O -1.59 1.68 -1.63
N -0.52 -0.09 -0.69
C -0.18 0.58 0.54
C 0.29 -0.47 1.53
C 0.77 0.07 2.87
C 2.08 0.87 2.75
C 2.89 0.70 4.01
F 4.06 1.40 3.93
F 3.24 -0.60 4.18
C 1.88 2.35 2.45
C 1.17 3.14 3.57
C 0.11 3.94 2.81
O -0.23 3.12 1.70
C 1.02 2.65 1.20
N 0.86 1.58 0.25
C -2.13 -0.02 -3.98
O -2.14 -1.11 -4.79
H -1.28 -4.47 -2.60
H 0.38 -4.27 -3.20
H -0.58 -5.66 -3.73
H -3.52 -3.56 -5.66
H -3.44 -4.17 -3.99
H -3.02 -5.22 -5.36
H -0.17 -1.02 -0.87
H -1.08 1.08 0.91
H 1.10 -1.04 1.06
H -0.55 -1.15 1.70
H 0.93 -0.78 3.53
H -0.01 0.68 3.32
H 2.68 0.43 1.95
H 2.38 1.02 4.92
H 2.87 2.78 2.28
H 0.67 2.46 4.27
H 1.84 3.77 4.14
H 0.51 4.89 2.46
H -0.80 4.12 3.38
H 1.50 3.47 0.65
H 0.59 2.01 -0.63
H -2.62 0.87 -4.33

Vibrational wavenumbers, cm⁻¹: 14, 20, 23, 41, 57, 71, 74, 87, 100, 108, 143, 149, 177, 182, 197, 200, 214, 249, 255, 261, 269, 288, 311, 332, 354, 374, 396, 428, 439, 478, 496, 525, 528, 544, 576, 595, 617, 636, 688, 696, 718, 737, 740, 774, 787, 824, 833, 834, 840, 878, 891, 907, 914, 925, 936, 947, 964, 975, 993, 1001, 1033, 1066, 1076, 1078, 1097, 1111, 1116, 1128, 1131, 1159, 1160, 1170, 1186, 1209, 1223, 1233, 1242, 1263, 1279, 1302, 1309, 1311, 1320, 1322, 1330, 1335, 1348, 1354, 1363, 1370, 1390, 1392, 1397, 1412, 1416, 1444, 1448, 1463, 1465, 1475, 1480, 1489, 1494, 1506, 1526, 1536, 1542, 1564, 1645, 1735, 2996, 3002, 3020, 3036, 3042, 3042, 3050, 3053, 3062, 3081, 3086, 3088, 3092, 3116, 3126, 3128, 3133, 3137, 3144, 3310, 3524, 3609
Zero-point energy: 235.8 kcal/mol
Entropy at 298.15 K (vibrations below 60 cm^-1 counted as 60): 681.9 J/(mol K)
Rotational constants (GHz): 0.446, 0.083, 0.073